Enthalpies of homolysis (computed, gas phase, 298.15 K, from a machine-learned potential, ±2 kJ/mol)

C=C(COC=CS(C)=O)OC(F)(F)F:

bond  radicals formed                      enthalpy of homolysis (kJ/mol)
C-F   C=C(COC=CS(C)=O)O[C](F)F + [F]       529
C-H   [CH]=C(COC=CS(C)=O)OC(F)(F)F + [H]   479
C-H   C=C(CO[C]=CS(C)=O)OC(F)(F)F + [H]    456
C-O   C=[C]COC=CS(C)=O + [O]C(F)(F)F       446
C-H   C=C(COC=[C]S(C)=O)OC(F)(F)F + [H]    446
C-H   [CH2]S(=O)C=COCC(=C)OC(F)(F)F + [H]  429
C-C   C=[C]OC(F)(F)F + [CH2]OC=CS(C)=O     415
C-O   C=C(C[O])OC(F)(F)F + [CH]=CS(C)=O    412
C-H   C=C([CH]OC=CS(C)=O)OC(F)(F)F + [H]   354
C-O   C=C([O])COC=CS(C)=O + F[C](F)F       319
C-S   [CH]=COCC(=C)OC(F)(F)F + C[S]=O      271
C-S   C=C(COC=C[S]=O)OC(F)(F)F + [CH3]     212
C-O   [CH2]C(=C)OC(F)(F)F + CS(=O)C=C[O]   210

CC(C)CC(N)(C#N)C1CCC1:

bond  radicals formed                  enthalpy of homolysis (kJ/mol)
C-C   CC(C)C[C](N)C1CCC1 + [C]#N       464
N-H   CC(C)CC([NH])(C#N)C1CCC1 + [H]   428
C-H   [CH2]C(C)CC(N)(C#N)C1CCC1 + [H]  425
C-H   CC(C)[CH]C(N)(C#N)C1CCC1 + [H]   419
C-H   CC(C)CC(N)(C#N)[C]1CCC1 + [H]    417
C-H   CC(C)CC(N)(C#N)C1C[CH]C1 + [H]   417
C-H   CC(C)CC(N)(C#N)C1[CH]CC1 + [H]   416
C-H   C[C](C)CC(N)(C#N)C1CCC1 + [H]    394
C-C   C[CH]C + [CH2]C(N)(C#N)C1CCC1    365
C-C   [CH3] + C[CH]CC(N)(C#N)C1CCC1    362
C-N   CC(C)C[C](C#N)C1CCC1 + [NH2]     312
C-C   CC(C)C[C](N)C#N + [CH]1CCC1      309
C-C   [CH2]C(C)C + N#C[C](N)C1CCC1     303

CS(=O)(=O)c1nc(Br)c[nH]1:

bond  radicals formed                     enthalpy of homolysis (kJ/mol)
C-H   CS(=O)(=O)c1nc(Br)[c][nH]1 + [H]    513
C-H   [CH2]S(=O)(=O)c1nc(Br)c[nH]1 + [H]  431
N-H   CS(=O)(=O)C1=NC(Br)=C[N]1 + [H]     402
C-S   C[S](=O)=O + Brc1c[nH][c]n1         349
C-Br  CS(=O)(=O)c1n[c]c[nH]1 + [Br]       348
C-S   [CH3] + O=[S](=O)c1nc(Br)c[nH]1     306